## Reaction thermochemistry (computed, gas phase, 298.15 K, ±0.4 to 1.1 kcal/mol)

reaction	type	ΔH (kcal/mol)
COC(Br)(CS(C)=O)OC + C = CCS(C)=O + COC(Br)OC	exchange of groups with methane	4.9
c1ccc(CC2CCCC(C3CC3)N2)cc1 + [H][H] = CC(C)C1CCCC(Cc2ccccc2)N1	opening of the three-membered ring with hydrogen	-34.1
C1=C(Cc2ccccc2)CC1 + C = CC1=CCC1 + Cc1ccccc1	exchange of groups with methane	2.8
C#CCC(N)=S + [H][H] = C=CCC(N)=S	hydrogenation of the C#C bond to C=C	-40.3
CC(=O)NCOC(=O)C(O)c1ccccc1 + C = CC(=O)NCOC(C)=O + OCc1ccccc1	exchange of groups with methane	6.2
CC(=O)OC=CC1CC1P(C)C + O = CC(=O)OCC(O)C1CC1P(C)C	addition of water to the C=C bond	-10.5
CC(C)c1coc(C(=O)O)n1 + ClCl = CC(C)c1nc(C(=O)O)oc1Cl + Cl	chlorination of the aromatic ring	-25.4
CC(OB(OC#N)c1cn(C=O)cn1)C(C#N)[N+](=O)[O-] + OO = CC(OB(OC#N)c1cn(C(=O)O)cn1)C(C#N)[N+](=O)[O-] + O	oxidation of the C(=O)-H group with hydrogen peroxide	-81.3
CCCNS(=O)(=O)c1cccc(C=O)c1 + OO = CCCNS(=O)(=O)c1cccc(C(=O)O)c1 + O	oxidation of the C(=O)-H group with hydrogen peroxide	-87.3
O=Cc1cnc(S)nc1 + [H][H] = OCc1cnc(S)nc1	hydrogenation of the C=O bond	-15.1
CN(CBr)C(=O)CC(C)(C)C + O = CC(C)(C)CC(=O)O + CNCBr	hydrolysis of the C(=O)-N bond	1.7
O=C(O)c1ncccc1F + O[N+](=O)[O-] = O=C(O)c1nccc([N+](=O)[O-])c1F + O	nitration of the aromatic ring with nitric acid	-18.8